Enthalpies of isomers (calculated, isolated molecules, 298.15 K)

**C8H9NO2 (±0.2 kcal/mol)**

| isomer | relative enthalpy (kcal/mol) |
| --- | --- |
| CC#C/C=C(/C1CC1)[N+](=O)[O-] | 2.5 |
| CC#C/C=C(\C1CC1)[N+](=O)[O-] | 0.0 |

**C12H12O (±0.2 kcal/mol)**

| isomer | relative enthalpy (kcal/mol) |
| --- | --- |
| CC#C/C(C)=C\Oc1ccccc1 | 0.7 |
| CC#C/C(C)=C/Oc1ccccc1 | 0.0 |

**C13H17BN2O4 (±0.3 kcal/mol)**

| isomer | relative enthalpy (kcal/mol) |
| --- | --- |
| O=C(Oc1cncc(B(O)O)c1)N1CC[C@@H]2CC[C@H]2C1 | 5.7 |
| O=C(Oc1cncc(B(O)O)c1)N1CC[C@@H]2CC[C@@H]2C1 | 0.0 |

**C5H7ClO3 (±0.4 kcal/mol)**

| isomer | relative enthalpy (kcal/mol) |
| --- | --- |
| CO/C=C/C(=O)OCCl | 30.8 |
| COC(=O)/C=C\[C@@H](O)Cl | 21.8 |
| CC(=O)OC(=O)CCCl | 0.0 |

**C12H21NO (±0.2 kcal/mol)**

| isomer | relative enthalpy (kcal/mol) |
| --- | --- |
| C1COC[C@@]23CCC[C@H]2CNC[C@@H]3C1 | 13.5 |
| C1COC[C@@]23CCC[C@H]2CNC[C@H]3C1 | 4.9 |
| C1COC[C@@]23CCC[C@@H]2CNC[C@@H]3C1 | 1.3 |
| C1COC[C@@]23CCC[C@@H]2CNC[C@H]3C1 | 0.0 |

**C11H17N3O (±0.7 kcal/mol)**

| isomer | relative enthalpy (kcal/mol) |
| --- | --- |
| C=CCC(C)(C)c1cc(C)c(NO)nn1 | 61.2 |
| CN(C)c1cc2c(cc1NN)COCC2 | 34.8 |
| O[C@@H](c1ncccn1)N1CCCCCC1 | 10.6 |
| C=CNc1nccc(C(C)(C)OCC)n1 | 6.7 |
| Cc1cc(CO[C@@]2(N)CCCN2)ccn1 | 2.3 |
| O=C(C[C@@H]1CCCCCN1)c1ncc[nH]1 | 0.0 |